# Calculated electron affinities of radicals (gas phase, 298.15 K, machine-learned potential, ±0.03 eV)

radical: anion, electron affinity (eV)
COCC(C)(C[N]O)c1cc(S)cc(S(C)(=O)=O)c1: COCC(C)(C[N-]O)c1cc(S)cc(S(C)(=O)=O)c1, 1.128
COCC(C)(CN[O])c1cc(S)cc(S(C)(=O)=O)c1: COCC(C)(CN[O-])c1cc(S)cc(S(C)(=O)=O)c1, 1.434
COCC(C)(CNO)c1cc([S])cc(S(C)(=O)=O)c1: COCC(C)(CNO)c1cc([S-])cc(S(C)(=O)=O)c1, 2.907
[CH2]S(=O)(=O)c1cc(S)cc(C(C)(CNO)COC)c1: [CH2-]S(=O)(=O)c1cc(S)cc(C(C)(CNO)COC)c1, 2.550
COCC(C1CC1)n1cnnc1[CH]C(=O)c1cnno1: COCC(C1CC1)n1cnnc1[CH-]C(=O)c1cnno1, 3.320
COCC(CO)OC(=O)n1ccc(C([NH])NC(C)=O)c1C(N)=O: COCC(CO)OC(=O)n1ccc(C([NH-])NC(C)=O)c1C(N)=O, 2.033
COCC(CO)OC(=O)n1ccc(C(N)[N]C(C)=O)c1C(N)=O: COCC(CO)OC(=O)n1ccc(C(N)[N-]C(C)=O)c1C(N)=O, 3.645
[CH2]C(=O)NC(N)c1ccn(C(=O)OC(CO)COC)c1C(N)=O: [CH2-]C(=O)NC(N)c1ccn(C(=O)OC(CO)COC)c1C(N)=O, 1.994
COCC(CO)OC(=O)n1ccc(C(N)NC(C)=O)c1C([NH])=O: COCC(CO)OC(=O)n1ccc(C(N)NC(C)=O)c1C([NH-])=O, 3.689
COCC(c1ccno1)n1cnc2c1[N]CC2: COCC(c1ccno1)n1cnc2c1[N-]CC2, 1.437
COCC1(S(=O)(=O)[CH]N(C)C)CC(B(O)O)NC1CO: COCC1(S(=O)(=O)[CH-]N(C)C)CC(B(O)O)NC1CO, 1.959
COCC1(S(=O)(=O)CN(C)C)CC(B([O])O)NC1CO: COCC1(S(=O)(=O)CN(C)C)CC(B([O-])O)NC1CO, 3.695
COCC1(S(=O)(=O)CN(C)C)CC(B(O)O)[N]C1CO: COCC1(S(=O)(=O)CN(C)C)CC(B(O)O)[N-]C1CO, 1.992
COCC1(S(=O)(=O)CN(C)C)CC(B(O)O)NC1C[O]: COCC1(S(=O)(=O)CN(C)C)CC(B(O)O)NC1C[O-], 2.552